**Conformers of C#C[C@@H]1CCC[C@H]([C@@H](C)COC(F)(F)F)CC1 (calculated, isolated molecules, atoms numbered as in the SMILES, hydrogens last, ±0.1 kcal/mol)**

conformer: shape | energy above the lowest (kcal/mol)
1: C6-C7-C8-C9 -70°; C7-C8-C10-O11 56°; C8-C10-O11-C12 -177°; C10-O11-C12-F13 -179° | 0.00
2: C6-C7-C8-C9 -71°; C7-C8-C10-O11 54°; C8-C10-O11-C12 -178°; C10-O11-C12-F13 -179° | 0.76
3: C6-C7-C8-C9 59°; C7-C8-C10-O11 -57°; C8-C10-O11-C12 179°; C10-O11-C12-F13 60° | 1.03
4: C6-C7-C8-C9 178°; C7-C8-C10-O11 -70°; C8-C10-O11-C12 -179°; C10-O11-C12-F13 60° | 1.21
5: C6-C7-C8-C9 -55°; C7-C8-C10-O11 49°; C8-C10-O11-C12 78°; C10-O11-C12-F13 51° | 1.31